Computed bonds broken and formed (gas phase, 298.15 K, bond dissociation enthalpies in kJ/mol, ±3 kJ/mol)

C=CC(c1ccc([N+](=O)[O-])cc1)S(C)=O + CCl -> C=CC + CS(=O)C(Cl)c1ccc([N+](=O)[O-])cc1: ΔH 3.5 kJ/mol
  broken: C-C in C=CC(c1ccc([N+](=O)[O-])cc1)S(C)=O 377.3, C-Cl in CCl 349.7
  formed: C-C in C=CC 423.0, C-Cl in CS(=O)C(Cl)c1ccc([N+](=O)[O-])cc1 300.5